Reaction enthalpies from bond strengths (calculated, gas phase, 298.15 K, bond dissociation enthalpies in kJ/mol, ±1.9 kJ/mol)

CC#CCOC=CS + hydrogen peroxide, OO → OC=CS + CC#CCOO
Broken: C-O in CC#CCOC=CS 420.7, O-O in hydrogen peroxide, OO 209.5
Formed: C-O in OC=CS 468.7, O-O in CC#CCOO 189.4
ΔH = 630.2 - 658.1 = -27.9 kJ/mol

NCOO + ammonia, N → hydroxylamine, NO + NCO
Broken: O-O in NCOO 188.3, N-H in ammonia, N 448.6
Formed: O-N in hydroxylamine, NO 265.9, O-H in NCO 438.2
ΔH = 636.9 - 704.1 = -67.2 kJ/mol